Electron affinities of radicals, computed (isolated molecules, 298.15 K, ±0.02 eV):

radical	anion	electron affinity (eV)
NN[C](S)C(=O)O	NN[C-](S)C(=O)O	1.718
NNC([S])C(=O)O	NNC([S-])C(=O)O	2.939
COOC=CCC([O])=O	COOC=CCC(=O)[O-]	3.644
[C]#Cc1cncc(N)c1	[C-]#Cc1cncc(N)c1	3.326
C#Cc1cncc([NH])c1	C#Cc1cncc([NH-])c1	2.126